# Geometry, calculated (isolated molecules, Å, at the energy minimum)

## O=[N+]([O-])[C@H]1CC[C@@H]2CC[C@@H]21, C7H11NO2

21
C7H11NO2
O -0.9276 -0.6528 2.5274
N -0.7035 -1.5556 1.7342
O -1.0307 -2.7221 1.8905
C -0.0193 -1.2098 0.4409
C -1.1000 -0.8197 -0.5740
C -1.3969 0.6494 -0.2566
C -0.0406 1.2375 0.1254
C 0.9277 1.4787 -1.0594
C 1.7792 0.2618 -0.6244
C 0.8394 0.0319 0.5857
H 0.5236 -2.1105 0.1689
H -0.6630 -0.9186 -1.5688
H -1.9677 -1.4747 -0.5269
H -1.8511 1.1677 -1.1007
H -2.0814 0.7145 0.5884
H -0.1249 2.0633 0.8261
H 1.4584 2.4265 -1.0126
H 0.4646 1.3916 -2.0419
H 1.8031 -0.5610 -1.3389
H 2.8021 0.5003 -0.3454
H 1.3087 0.1015 1.5622

Rotational constants (GHz): 2.768, 1.019, 0.971

## O=[N+]([O-])[C@H]1CC[C@H]2CCCC[C@H]2C1, C10H17NO2

30
C10H17NO2
O 3.2866 -0.3459 1.4623
N 2.5519 -1.2679 1.7835
O 2.9115 -2.2800 2.3670
C 1.0955 -1.1426 1.4361
C 0.5108 0.0568 2.1642
C -0.9618 0.2100 1.7920
C -1.1779 0.3191 0.2825
C -0.6954 1.6542 -0.2866
C -0.9355 1.7345 -1.7909
C -0.2566 0.5764 -2.5138
C -0.7269 -0.7632 -1.9547
C -0.5314 -0.8718 -0.4414
C 0.9464 -1.0156 -0.0708
H 0.6545 -2.0701 1.7960
H 0.6190 -0.0753 3.2413
H 1.0787 0.9436 1.8828
H -1.3727 1.0891 2.2916
H -1.5147 -0.6549 2.1697
H -2.2557 0.2643 0.0929
H 0.3705 1.7928 -0.0879
H -1.2150 2.4676 0.2249
H -0.5758 2.6879 -2.1795
H -2.0120 1.6971 -1.9842
H -0.4667 0.6213 -3.5831
H 0.8271 0.6685 -2.4058
H -1.7921 -0.8789 -2.1744
H -0.2104 -1.5873 -2.4519
H -1.0400 -1.7804 -0.0995
H 1.3644 -1.8971 -0.5614
H 1.5236 -0.1522 -0.4010

Rotational constants (GHz): 1.504, 0.509, 0.466

## O=[N+]([O-])[C@H]1CC[C@H]2CCCC[C@@H]2C1, C10H17NO2

30
C10H17NO2
O 3.3469 -0.8394 1.1727
N 3.0332 -0.3506 0.0993
O 3.4981 0.6839 -0.3536
C 2.0273 -1.0932 -0.7694
C 1.2828 -2.1432 0.0357
C 0.2957 -1.5246 1.0203
C -0.6523 -0.5414 0.3424
C -1.6202 0.0866 1.3388
C -2.5603 1.0777 0.6626
C -1.7740 2.1560 -0.0750
C -0.8030 1.5370 -1.0741
C 0.1349 0.5393 -0.4030
C 1.0844 -0.0905 -1.4156
H 2.6641 -1.5583 -1.5225
H 1.9873 -2.7959 0.5457
H 0.7384 -2.7515 -0.6912
H -0.2770 -2.3170 1.5059
H 0.8466 -1.0056 1.8088
H -1.2419 -1.0894 -0.4070
H -2.1878 -0.6976 1.8449
H -1.0403 0.6050 2.1099
H -3.1934 0.5427 -0.0519
H -3.2265 1.5296 1.3988
H -2.4531 2.8403 -0.5853
H -1.2110 2.7499 0.6511
H -0.2183 2.3138 -1.5715
H -1.3693 1.0165 -1.8546
H 0.7331 1.0859 0.3392
H 1.6556 0.6723 -1.9409
H 0.5002 -0.6381 -2.1608

Rotational constants (GHz): 1.466, 0.553, 0.482

## O=[N+]([O-])[C@H]1CC[C@@H]2CCCC[C@H]2C1, C10H17NO2

30
C10H17NO2
O -2.5687 3.8069 -0.2210
N -1.8108 3.0856 -0.8530
O -1.2935 3.3775 -1.9205
C -1.4871 1.7374 -0.2742
C -1.9495 0.6529 -1.2333
C -1.5834 -0.7162 -0.6698
C -0.0893 -0.8298 -0.3901
C 0.2837 -2.1987 0.1676
C 1.7785 -2.3029 0.4486
C 2.2347 -1.1936 1.3898
C 1.8636 0.1779 0.8371
C 0.3683 0.2823 0.5566
C 0.0059 1.6537 -0.0048
H -2.0532 1.7043 0.6543
H -1.4540 0.8081 -2.1929
H -3.0249 0.7340 -1.3956
H -2.1338 -0.8927 0.2600
H -1.8920 -1.4940 -1.3704
H 0.4465 -0.6900 -1.3391
H -0.2723 -2.3634 1.0970
H -0.0303 -2.9780 -0.5303
H 2.0166 -3.2805 0.8697
H 2.3269 -2.2213 -0.4946
H 1.7558 -1.3294 2.3641
H 3.3112 -1.2532 1.5550
H 2.4079 0.3525 -0.0971
H 2.1655 0.9655 1.5309
H -0.1658 0.1445 1.5072
H 0.5392 1.8211 -0.9432
H 0.3043 2.4395 0.6921

Rotational constants (GHz): 1.860, 0.438, 0.387

## O=[N+]([O-])[C@H]1CC[C@H]2CCNC[C@@]21OCCl, C9H15ClN2O3

30
C9H15ClN2O3
O 0.8526 -2.2811 -2.4360
N 0.9252 -2.2844 -1.2186
O 0.6553 -3.2439 -0.5059
C 1.2953 -1.0249 -0.4973
C 2.0084 0.0229 -1.3593
C 1.4951 1.3899 -0.8437
C 0.6959 1.0406 0.4096
C -0.3325 2.0117 0.9512
C -1.0009 1.3619 2.1666
N -1.5727 0.0470 1.9014
C -0.6459 -0.8872 1.2822
C 0.0526 -0.3030 0.0588
O -0.8447 -0.0183 -1.0275
C -1.7359 -0.9898 -1.4366
Cl -3.4101 -0.6821 -0.8207
H 1.8972 -1.3727 0.3388
H 3.0870 -0.0782 -1.2599
H 1.7527 -0.1339 -2.4026
H 2.3073 2.0808 -0.6277
H 0.8437 1.8537 -1.5815
H 1.4070 0.8217 1.2163
H 0.1423 2.9526 1.2368
H -1.0761 2.2293 0.1823
H -1.7931 1.9972 2.5595
H -0.2564 1.2481 2.9610
H -2.3914 0.1394 1.3149
H 0.1308 -1.1496 2.0064
H -1.1778 -1.8086 1.0486
H -1.4900 -1.9922 -1.1013
H -1.8209 -0.9467 -2.5157

Rotational constants (GHz): 0.654, 0.544, 0.391

## O=[N+]([O-])[C@H]1CC[C@H]2CNCC[C@@H]21, C8H14N2O2

26
C8H14N2O2
O -2.8023 -1.2245 1.2114
N -2.4250 -1.4632 0.0740
O -2.6763 -2.4856 -0.5473
C -1.5454 -0.4518 -0.5949
C -2.0747 0.9911 -0.4518
C -0.8857 1.8179 0.0849
C 0.3243 0.9637 -0.2697
C 1.6427 1.2198 0.4295
N 2.5831 0.1907 -0.0073
C 2.1606 -1.1559 0.3692
C 0.8412 -1.5020 -0.3156
C -0.1699 -0.4393 0.0640
H -1.4903 -0.7831 -1.6280
H -2.9304 1.0197 0.2174
H -2.3952 1.3545 -1.4261
H -0.9566 1.9184 1.1695
H -0.8523 2.8179 -0.3435
H 0.5048 1.0168 -1.3494
H 1.4749 1.2058 1.5189
H 2.0467 2.1968 0.1642
H 3.5020 0.3783 0.3682
H 2.0246 -1.2562 1.4572
H 2.9393 -1.8550 0.0672
H 0.9858 -1.5071 -1.3983
H 0.5105 -2.4966 -0.0117
H -0.3364 -0.4714 1.1480

Rotational constants (GHz): 1.623, 0.699, 0.549